## Conformers, calculated (isolated molecules, atoms numbered as in the SMILES, hydrogens last, from a machine-learned potential, ±0.1 kcal/mol)

### C[C@H](CO[C@]12CCC[C@@H]1CC2)c1[nH]ccc1P(C)C

conformer,shape,relative energy (kcal/mol)
1,C1-C2-C3-O4 -61°; C2-C3-O4-C5 161°; C3-O4-C5-C6 -83°; C1-C2-C12-N13 79°; C15-C16-P17-C18 -56°; hydrogen bond N13-H···O4 2.08 Å,0.00
2,C1-C2-C3-O4 62°; C2-C3-O4-C5 -158°; C3-O4-C5-C6 -75°; C1-C2-C12-N13 -119°; C15-C16-P17-C18 46°,3.27

### C[C@H](CO[C@@]12CCC[C@@H]1CC2)c1[nH]ccc1P(C)C

conformer,shape,relative energy (kcal/mol)
1,C1-C2-C3-O4 -59°; C2-C3-O4-C5 175°; C3-O4-C5-C6 66°; C1-C2-C12-N13 80°; C15-C16-P17-C18 47°; hydrogen bond N13-H···O4 2.12 Å,0.00
2,C1-C2-C3-O4 -60°; C2-C3-O4-C5 162°; C3-O4-C5-C6 180°; C1-C2-C12-N13 81°; C15-C16-P17-C18 49°; hydrogen bond N13-H···O4 2.10 Å,0.99
3,C1-C2-C3-O4 -59°; C2-C3-O4-C5 176°; C3-O4-C5-C6 -175°; C1-C2-C12-N13 79°; C15-C16-P17-C18 45°; hydrogen bond N13-H···O4 2.13 Å,1.16
4,C1-C2-C3-O4 59°; C2-C3-O4-C5 170°; C3-O4-C5-C6 66°; C1-C2-C12-N13 23°; C15-C16-P17-C18 -44°,2.57
5,C1-C2-C3-O4 62°; C2-C3-O4-C5 180°; C3-O4-C5-C6 64°; C1-C2-C12-N13 -117°; C15-C16-P17-C18 -49°,3.38